# Reaction enthalpies from bond strengths (computed, isolated molecules, 298.15 K, bond dissociation enthalpies in kcal/mol, ±0.6 kcal/mol)

C#Cc1ccc2cccc(C)c2c1 + methane, C -> ethane, CC + C#Cc1ccc2ccccc2c1
Broken: C-C in C#Cc1ccc2cccc(C)c2c1 103.9, C-H in methane, C 104.7
Formed: C-C in ethane, CC 90.0, C-H in C#Cc1ccc2ccccc2c1 113.3
ΔH = 208.6 - 203.3 = 5.3 kcal/mol